**Vibrations (computed, gas phase, harmonic)**

c1ccc2c(SCc3ncnc4ccccc34)cccc2c1, C19H14N2S:

Vibrational wavenumbers, cm⁻¹: 25, 44, 52, 72, 84, 141, 164, 180, 189, 230, 258, 290, 329, 392, 422, 427, 440, 453, 468, 474, 508, 516, 518, 540, 555, 563, 607, 641, 665, 675, 726, 736, 747, 777, 786, 803, 814, 821, 833, 840, 879, 885, 891, 908, 932, 973, 979, 984, 991, 992, 1004, 1006, 1034, 1041, 1054, 1077, 1125, 1149, 1159, 1162, 1178, 1187, 1197, 1220, 1234, 1247, 1279, 1286, 1303, 1316, 1357, 1382, 1403, 1410, 1420, 1441, 1466, 1467, 1489, 1492, 1536, 1543, 1602, 1611, 1612, 1630, 1664, 1667, 3083, 3146, 3174, 3176, 3184, 3186, 3186, 3188, 3198, 3201, 3202, 3210, 3211, 3216
Zero-point energy: 737 kJ/mol
Entropy at 298.15 K (vibrations below 60 cm^-1 counted as 60): 542.0 J/(mol K)
Rotational constants (GHz): 0.366, 0.322, 0.267

c1ccc2c(Sc3ccnnn3)cccc2c1, C13H9N3S:

Vibrational wavenumbers, cm⁻¹: 29, 45, 56, 133, 150, 178, 221, 245, 273, 338, 398, 424, 437, 455, 474, 489, 520, 540, 565, 641, 675, 682, 748, 757, 788, 791, 803, 816, 842, 850, 882, 937, 973, 979, 994, 996, 1004, 1005, 1007, 1042, 1077, 1093, 1145, 1161, 1163, 1181, 1194, 1225, 1236, 1281, 1298, 1362, 1398, 1403, 1415, 1467, 1492, 1544, 1560, 1580, 1614, 1633, 1668, 3179, 3181, 3189, 3194, 3195, 3200, 3209, 3210, 3218
Zero-point energy: 503 kJ/mol
Entropy at 298.15 K (vibrations below 60 cm^-1 counted as 60): 477.0 J/(mol K)
Rotational constants (GHz): 0.780, 0.308, 0.265

c1ccc2c(Sc3cnccn3)cccc2c1, C14H10N2S:

Vibrational wavenumbers, cm⁻¹: 25, 40, 54, 132, 155, 178, 223, 244, 278, 396, 410, 423, 443, 450, 473, 483, 520, 541, 565, 621, 641, 678, 746, 763, 775, 788, 804, 814, 843, 850, 881, 935, 946, 978, 985, 993, 994, 1003, 1022, 1042, 1069, 1076, 1157, 1162, 1166, 1180, 1181, 1201, 1224, 1236, 1281, 1312, 1362, 1403, 1414, 1421, 1467, 1486, 1491, 1544, 1566, 1602, 1614, 1633, 1668, 3177, 3180, 3181, 3188, 3194, 3197, 3200, 3201, 3207, 3209
Zero-point energy: 538 kJ/mol
Entropy at 298.15 K (vibrations below 60 cm^-1 counted as 60): 476.1 J/(mol K)
Rotational constants (GHz): 0.768, 0.311, 0.271

c1ccc2c(c1)CC(SCNCn1cccc1)C2, C15H18N2S:

Vibrational wavenumbers, cm⁻¹: 20, 23, 27, 48, 63, 85, 133, 174, 188, 215, 243, 306, 329, 362, 415, 418, 437, 479, 505, 512, 592, 593, 624, 632, 658, 703, 718, 735, 741, 755, 764, 787, 839, 842, 860, 878, 885, 887, 918, 937, 943, 949, 953, 985, 998, 1025, 1043, 1067, 1078, 1080, 1100, 1103, 1123, 1154, 1161, 1172, 1192, 1195, 1230, 1233, 1246, 1267, 1285, 1299, 1311, 1312, 1331, 1343, 1350, 1358, 1399, 1429, 1448, 1479, 1482, 1487, 1494, 1496, 1500, 1517, 1537, 1556, 1632, 1657, 3014, 3020, 3027, 3070, 3080, 3094, 3100, 3102, 3137, 3175, 3179, 3191, 3204, 3241, 3249, 3259, 3270, 3531
Zero-point energy: 797 kJ/mol
Entropy at 298.15 K (vibrations below 60 cm^-1 counted as 60): 539.3 J/(mol K)
Rotational constants (GHz): 1.472, 0.140, 0.136